Calculated forces (±0.009 eV/Å), one bond to hydrogen stretched or pressed. Atoms in the order of the SMILES, hydrogens last

molecule	bond	relaxed length (Å)	length (Å)	force on H, away from its neighbour (eV/Å)	energy above the relaxed shape (eV)
C/C(=C/CN)C(F)F	C3–H12	1.09	0.95	6.60	0.38